Computed geometry (isolated molecules, Å, at the energy minimum)

33
C13H12FNO5S
C -0.366 0.929 1.383
H -3.010 -2.857 4.101
C 1.654 3.038 -1.037
H 2.935 3.337 -2.463
H 1.136 4.863 -2.062
H -0.081 4.325 -0.904
N -1.010 -2.667 0.760
H 0.100 3.478 -2.453
H -1.687 -3.661 3.199
C 0.283 -1.806 -1.078
O -2.950 -0.427 2.675
O 2.576 2.573 -2.008
C -0.358 -0.333 0.745
H 1.506 0.498 -2.002
C 0.975 1.831 -0.446
C 0.982 0.608 -1.068
H 1.459 -3.510 -3.475
O 1.087 -3.424 -2.589
H -0.397 -3.817 -0.844
C 0.311 -0.502 -0.497
C 0.634 3.986 -1.652
C -0.367 -2.824 -0.422
H 2.187 3.554 -0.232
O 1.206 -1.290 -3.236
H -3.198 -3.203 2.353
F 0.293 3.163 1.370
C -2.501 -2.948 3.144
H -0.866 1.088 2.326
C 0.904 -2.101 -2.398
C -0.995 -1.477 1.297
O -0.873 -1.050 3.869
C 0.286 1.957 0.778
S -1.856 -1.334 2.864
SMILES: C[C@H](O)c1cc2c(C(=O)O)cnc(S(C)(=O)=O)c2cc1F

28
C11H9F2N3O3
N 1.912 0.545 2.861
O 1.573 -3.187 0.780
C -0.174 2.115 -1.048
H -3.342 0.991 -3.432
C -0.194 -0.278 -0.677
H -3.243 0.487 -1.735
H -1.871 -0.859 -3.836
N 1.561 1.514 2.071
C 0.518 2.338 0.107
H -0.448 2.949 -1.681
C 0.521 -0.069 0.528
C 0.880 1.240 0.926
H 0.808 3.328 0.427
O -1.284 -0.729 -3.090
H 2.266 -1.225 4.529
H -0.469 -1.274 -0.987
N 0.634 -2.472 1.080
C 1.626 -0.743 2.545
C -1.337 0.635 -2.715
C -0.538 0.799 -1.449
C 0.941 -1.076 1.406
H -0.867 1.252 -3.489
O -0.544 -2.790 1.109
F 3.297 -2.265 3.182
C 2.122 -1.723 3.573
C -2.774 1.094 -2.507
F 1.236 -2.738 3.725
H -2.812 2.139 -2.203
SMILES: C[C@H](O)c1ccc2nnc(C(F)F)c([N+](=O)[O-])c2c1

43
C13H20N5O3PS
C -2.775 0.348 -2.858
H -0.279 -2.616 1.717
H -1.755 3.345 -0.814
H -3.218 3.254 -1.798
C -0.238 0.383 0.519
H 0.367 2.363 2.553
P -2.448 1.052 -1.194
S -2.242 -3.899 -1.946
H 0.537 0.732 -2.777
H -1.642 2.959 -2.547
C 1.254 0.412 0.380
H 0.817 -0.274 2.973
N -3.367 -3.077 -1.104
C 1.601 0.828 -0.875
H -1.704 1.416 1.393
C -2.728 -2.427 -0.147
N -0.711 1.562 1.219
H 0.647 -1.982 0.364
C 2.700 -0.135 2.514
N 3.497 0.573 0.283
C -0.701 0.462 -0.975
C 0.448 1.138 -1.770
O -0.784 -0.730 1.215
C 3.922 -1.012 2.674
H -2.866 -0.736 -2.785
O 1.585 -0.857 3.007
C -1.319 -2.633 -0.152
H -3.265 -1.791 0.538
C -2.231 2.819 -1.641
H -1.993 0.599 -3.575
N 2.940 0.928 -0.904
C 2.475 0.270 1.082
H 0.308 2.217 -1.847
H 3.545 1.172 -1.666
H 3.784 -1.937 2.116
N -0.915 -3.440 -1.119
H 2.837 0.777 3.108
C -0.346 -2.016 0.811
H 4.805 -0.504 2.295
H -3.724 0.738 -3.225
H 4.061 -1.253 3.726
H -0.734 -0.578 -1.307
O -0.144 1.551 2.541
SMILES: C[C@H](O)c1n[nH]c2c1[C@](NO)(OCc1cnsn1)[C@@H](P(C)C)C2